Computed geometry (gas phase, Å, at the energy minimum)

27
C8H11N5O3
C 0.135 0.308 1.440
C -0.124 -0.698 2.557
C 0.800 -1.895 2.421
H -0.605 1.107 1.449
O 1.881 2.359 -2.667
C 1.069 -1.586 0.129
H 1.052 -2.131 -0.814
O 0.683 -2.489 1.136
N -0.100 3.033 -3.313
H 0.035 -0.224 3.526
H -4.146 -0.382 -0.007
H 0.551 -2.674 3.138
N 2.024 3.380 -3.643
O -3.439 -0.864 -0.442
H -1.323 -1.664 -1.067
H -1.117 1.255 -1.615
H 1.122 0.760 1.560
N 0.725 0.548 -0.892
C 0.123 -0.382 0.070
C -0.028 1.268 -1.616
H 1.842 -1.592 2.582
N -2.290 -0.297 0.117
H -1.159 -1.037 2.518
C 0.571 2.230 -2.543
H 2.085 -1.212 0.300
C -1.243 -0.857 -0.342
N 0.876 3.735 -3.984
SMILES: O/N=C/[C@@]1(/N=C/c2nnno2)CCCOC1

27
C8H11N5O3
N -3.359 -1.094 -2.231
H 2.559 -0.375 2.967
H -0.865 2.081 -2.815
C 0.604 0.221 2.251
C -0.002 0.921 1.037
C 2.119 0.219 2.170
H 0.289 0.731 3.163
H 2.508 1.243 2.241
C 0.591 0.388 -0.272
C 0.154 -1.005 -0.631
N -0.725 -1.620 0.053
N -3.673 -0.563 -1.149
H 0.246 -0.806 2.301
H 0.606 -1.477 -1.502
N 0.309 1.354 -1.345
O -2.715 0.466 -0.893
H 2.444 1.441 -0.062
O 2.563 -0.361 0.952
C 2.124 0.396 -0.147
H -1.085 0.811 1.025
O -0.970 -2.885 -0.485
H 2.578 -0.035 -1.039
N -2.232 -0.522 -2.788
C -0.751 1.330 -2.039
H -1.652 -3.233 0.094
C -1.894 0.385 -1.927
H 0.227 1.989 1.072
SMILES: O/N=C/[C@@]1(/N=C\c2nnno2)CCCOC1

27
C8H11N5O3
O 2.393 -0.382 1.322
C -1.534 0.983 -0.852
C 1.063 0.082 -1.282
H 1.413 1.369 1.123
N -4.726 2.228 0.163
H 1.225 -3.460 0.682
C 1.425 -2.414 0.444
O -3.500 1.576 0.457
N -0.974 0.455 0.154
H 1.343 -0.768 -1.893
N -4.710 2.526 -1.049
H 1.618 -1.866 2.522
C 2.180 -1.758 1.586
H 2.055 -2.399 -0.447
N 1.414 1.192 -1.807
H 1.399 3.029 -1.527
H 3.165 -2.199 1.719
C 0.113 -1.679 0.194
H 0.564 0.167 2.124
C 1.173 0.317 1.225
H -0.402 -2.070 -0.686
H -0.556 -1.811 1.047
C 0.339 -0.168 0.024
N -3.541 2.132 -1.661
H -1.114 1.056 -1.853
O 1.040 2.292 -1.026
C -2.865 1.571 -0.703
SMILES: O/N=C\[C@@]1(/N=C/c2nnno2)CCCOC1

27
C8H11N5O3
H 1.315 -3.675 -1.207
C 0.462 -1.091 0.906
C -0.271 -0.289 -0.185
H -1.323 -0.756 -2.019
C -0.892 -1.294 -1.179
N -0.047 4.213 1.633
H 2.226 -1.611 -0.224
H -0.301 -1.614 1.491
H -0.120 -3.558 -0.170
C 0.632 2.468 0.550
H -2.481 2.273 -1.685
O 0.270 3.723 0.333
N 0.719 0.488 -0.928
H -1.669 0.278 1.472
H 0.975 -0.404 1.577
O -1.815 1.632 -1.423
C 1.410 -2.113 0.294
O 0.051 -2.192 -1.704
N 0.155 3.281 2.435
C -1.410 0.490 0.442
H -1.687 -1.840 -0.654
C 0.654 -2.980 -0.694
N 0.597 2.137 1.804
C 1.080 1.657 -0.606
H 1.840 -2.737 1.079
H 1.805 2.157 -1.241
N -2.176 1.358 -0.097
SMILES: O/N=C\[C@@]1(/N=C\c2nnno2)CCCOC1